Calculated electron affinities of radicals (isolated molecules, 298.15 K, ±2 kJ/mol)

radical: anion; electron affinity (kJ/mol)
- C#CC1CCC[C](C#N)O1: C#CC1CCC[C-](C#N)O1; 130.9
- [C]#CC1CCCC(C#N)O1: [C-]#CC1CCCC(C#N)O1; 347.9